# Conformers, computed (gas phase, atoms numbered as in the SMILES, hydrogens last, ±0.4 kJ/mol)

## O=S(=O)(c1ncn[nH]1)[C@@H]1CC[C@@H]2CCCC[C@@H]2C1

conformer: shape | relative energy (kJ/mol)
1: O1-S2-C4-N5 -55°; O1-S2-C9-C10 171°; S2 on C9 equatorial; C13 on C12 axial; C16 on C17 equatorial; C11 on C12 equatorial; C18 on C17 axial | 0.00
2: O1-S2-C4-N5 -176°; O1-S2-C9-C10 -177°; S2 on C9 equatorial; C13 on C12 axial; C16 on C17 equatorial; C11 on C12 equatorial; C18 on C17 axial | 0.26
3: O1-S2-C4-N5 -60°; O1-S2-C9-C10 -59°; S2 on C9 equatorial; C13 on C12 axial; C16 on C17 equatorial; C11 on C12 equatorial; C18 on C17 axial | 0.41
4: O1-S2-C4-N5 -171°; O1-S2-C9-C10 51°; S2 on C9 equatorial; C13 on C12 axial; C16 on C17 equatorial; C11 on C12 equatorial; C18 on C17 axial | 0.57

## O=S(=O)(c1ncn[nH]1)[C@@H]1CC[C@H]2CCCC[C@@H]2C1

1: O1-S2-C4-N5 -60°; O1-S2-C9-C10 -60°; S2 on C9 equatorial; C13 on C12 equatorial; C16 on C17 equatorial; C11 on C12 equatorial; C18 on C17 equatorial | 0.00
2: O1-S2-C4-N5 -171°; O1-S2-C9-C10 50°; S2 on C9 equatorial; C13 on C12 equatorial; C16 on C17 equatorial; C11 on C12 equatorial; C18 on C17 equatorial | 0.15
3: O1-S2-C4-N5 -178°; O1-S2-C9-C10 -177°; S2 on C9 equatorial; C13 on C12 equatorial; C16 on C17 equatorial; C11 on C12 equatorial; C18 on C17 equatorial | 0.82
4: O1-S2-C4-N5 178°; O1-S2-C9-C10 -179°; S2 on C9 equatorial; C13 on C12 equatorial; C16 on C17 equatorial; C11 on C12 equatorial; C18 on C17 equatorial | 3.28

## NC(=O)c1cocc1O

1: H10-N1-C2-O3 3°; N1-C2-C4-C5 0°; C7-C8-O9-H14 -180°; hydrogen bond O9-H···O3 1.87 Å | 0.00
2: H10-N1-C2-O3 179°; N1-C2-C4-C5 -179°; C7-C8-O9-H14 1° | 15.51
3: H10-N1-C2-O3 11°; N1-C2-C4-C5 168°; C7-C8-O9-H14 117° | 23.14

## CC(C)CC(=O)OCCc1ccccc1

1: C1-C2-C4-C5 177°; C2-C4-C5-O6 -123°; C4-C5-O7-C8 -173°; C5-O7-C8-C9 157°; O7-C8-C9-C10 -60° | 0.00
2: C1-C2-C4-C5 -171°; C2-C4-C5-O6 21°; C4-C5-O7-C8 -179°; C5-O7-C8-C9 -82°; O7-C8-C9-C10 -178° | 1.88
3: C1-C2-C4-C5 -66°; C2-C4-C5-O6 -24°; C4-C5-O7-C8 -179°; C5-O7-C8-C9 78°; O7-C8-C9-C10 56° | 1.94
4: C1-C2-C4-C5 169°; C2-C4-C5-O6 -20°; C4-C5-O7-C8 176°; C5-O7-C8-C9 -81°; O7-C8-C9-C10 -179° | 2.01
5: C1-C2-C4-C5 170°; C2-C4-C5-O6 100°; C4-C5-O7-C8 176°; C5-O7-C8-C9 -80°; O7-C8-C9-C10 -53° | 2.28